# Computed geometry and vibrations (isolated molecules, Å, at the energy minimum)

## C/N=C(\CC(F)(F)F)c1ccc(Cl)cc1, C10H9ClF3N

Frequencies (harmonic, cm-1): 31, 39, 63, 87, 124, 150, 161, 210, 246, 264, 306, 320, 361, 415, 433, 458, 499, 512, 542, 549, 574, 642, 666, 720, 742, 805, 837, 849, 870, 920, 969, 997, 998, 1033, 1090, 1117, 1120, 1124, 1137, 1164, 1179, 1203, 1278, 1295, 1312, 1331, 1336, 1382, 1429, 1442, 1482, 1494, 1522, 1533, 1614, 1641, 1692, 3030, 3099, 3104, 3119, 3151, 3206, 3207, 3220, 3222
Zero-point energy: 459 kJ/mol
Entropy at 298.15 K (vibrations below 60 cm^-1 counted as 60): 495.0 J/(mol K)
Rotational constants (GHz): 1.120, 0.250, 0.214

24
C10H9ClF3N
C 2.626 1.269 1.204
N 1.758 0.214 0.733
C 0.660 0.443 0.128
C 0.128 1.825 -0.210
C -0.648 2.473 0.909
F -1.719 1.756 1.268
F -1.089 3.682 0.538
F 0.096 2.643 2.006
C -0.132 -0.737 -0.321
C 0.474 -1.999 -0.322
C -0.218 -3.123 -0.741
C -1.537 -2.992 -1.162
Cl -2.403 -4.390 -1.698
C -2.165 -1.758 -1.162
C -1.457 -0.635 -0.745
H 2.435 2.261 0.792
H 3.653 0.984 0.985
H 2.530 1.332 2.288
H -0.529 1.786 -1.075
H 0.945 2.499 -0.453
H 1.498 -2.079 0.010
H 0.255 -4.094 -0.751
H -3.192 -1.674 -1.484
H -1.971 0.314 -0.737

## C/N=C(\CC(F)(F)F)c1ccc([N+](=O)[O-])cc1, C10H9F3N2O2

Frequencies (harmonic, cm-1): 27, 38, 50, 63, 84, 117, 146, 160, 203, 240, 244, 294, 307, 350, 417, 423, 451, 488, 497, 532, 542, 551, 572, 640, 660, 699, 722, 768, 802, 850, 857, 869, 889, 920, 987, 998, 1010, 1033, 1091, 1118, 1122, 1134, 1137, 1164, 1182, 1204, 1277, 1293, 1326, 1335, 1347, 1381, 1387, 1435, 1441, 1481, 1495, 1521, 1535, 1585, 1647, 1651, 1694, 3034, 3099, 3110, 3122, 3151, 3219, 3221, 3237, 3238
Zero-point energy: 490 kJ/mol
Entropy at 298.15 K (vibrations below 60 cm^-1 counted as 60): 523.3 J/(mol K)
Rotational constants (GHz): 1.027, 0.219, 0.188

26
C10H9F3N2O2
C -1.896 -1.408 2.595
N -1.250 -0.423 1.760
C -0.417 -0.729 0.845
C 0.039 -2.141 0.521
C -0.883 -2.877 -0.422
F -0.424 -4.110 -0.661
F -0.996 -2.260 -1.603
F -2.117 -3.001 0.077
C 0.178 0.397 0.068
C 0.034 1.702 0.554
C 0.569 2.779 -0.130
C 1.250 2.540 -1.316
N 1.823 3.676 -2.049
O 1.666 4.791 -1.574
O 2.420 3.437 -3.088
C 1.408 1.266 -1.830
C 0.871 0.195 -1.127
H -1.867 -1.049 3.622
H -1.477 -2.415 2.555
H -2.943 -1.468 2.300
H 1.026 -2.136 0.066
H 0.101 -2.738 1.427
H -0.506 1.851 1.476
H 0.471 3.789 0.235
H 1.939 1.125 -2.758
H 0.982 -0.794 -1.544

## C/N=C(/CC(F)F)[N+](=O)[O-], C4H6F2N2O2

Frequencies (harmonic, cm-1): 33, 56, 72, 109, 118, 233, 261, 299, 306, 369, 473, 484, 563, 604, 664, 803, 858, 892, 979, 1098, 1118, 1131, 1135, 1160, 1206, 1269, 1327, 1386, 1406, 1432, 1446, 1469, 1484, 1521, 1605, 1769, 3046, 3092, 3106, 3126, 3149, 3162
Zero-point energy: 298 kJ/mol
Entropy at 298.15 K (vibrations below 60 cm^-1 counted as 60): 424.5 J/(mol K)
Rotational constants (GHz): 2.127, 0.894, 0.759

16
C4H6F2N2O2
C 1.076 2.228 0.426
N 0.731 0.877 0.834
C -0.157 0.204 0.262
C -0.545 -1.185 0.655
C 0.082 -2.210 -0.260
F -0.301 -3.449 0.128
F -0.365 -2.023 -1.530
N -0.951 0.753 -0.894
O -0.329 1.172 -1.854
O -2.164 0.763 -0.755
H 1.378 2.776 1.313
H 0.268 2.758 -0.078
H 1.926 2.174 -0.251
H -0.191 -1.358 1.668
H -1.626 -1.306 0.613
H 1.170 -2.175 -0.278